**Effects of one substituent, calculated (gas phase, 298.15 K, machine-learned potential, ±0.03 eV)**

Addition of methanol to the carbonyl group with CO:

substituent      molecule                       product                           reaction enthalpy (eV)
chloro           O=C(O)CC(=O)c1cccc(Cl)c1       COC(O)(CC(=O)O)c1cccc(Cl)c1       -0.550
methoxycarbonyl  COC(=O)c1cccc(C(=O)CC(=O)O)c1  COC(=O)c1cccc(C(O)(CC(=O)O)OC)c1  -0.506
methoxy          COc1cccc(C(=O)CC(=O)O)c1       COc1cccc(C(O)(CC(=O)O)OC)c1       -0.462
fluoro           O=C(O)CC(=O)c1cccc(F)c1        COC(O)(CC(=O)O)c1cccc(F)c1        -0.460
acetamido        CC(=O)Nc1cccc(C(=O)CC(=O)O)c1  COC(O)(CC(=O)O)c1cccc(NC(C)=O)c1  -0.453

Bond dissociation enthalpy:

substituent     molecule             product                      bond dissociation enthalpy (eV)
methylsulfonyl  CS(=O)(=O)CC(O)CC#N  CS(=O)(=O)C[CH]O + [CH2]C#N  3.364
methylthio      CSCC(O)CC#N          CSC[CH]O + [CH2]C#N          3.435
tert-butyl      CC(C)(C)CC(O)CC#N    CC(C)(C)C[CH]O + [CH2]C#N    3.456
amino           N#CCC(O)CN           [CH2]C#N + NC[CH]O           3.467
ethynyl         C#CCC(O)CC#N         C#CC[CH]O + [CH2]C#N         3.519

Deprotonation enthalpy:

substituent      molecule                              product                                   deprotonation enthalpy (eV)
nitro            CC(C)(C)CC(=O)c1cccc([N+](=O)[O-])c1  CC(C)(C)[CH-]C(=O)c1cccc([N+](=O)[O-])c1  15.068
cyano            CC(C)(C)CC(=O)c1cccc(C#N)c1           CC(C)(C)[CH-]C(=O)c1cccc(C#N)c1           15.088
methylsulfonyl   CC(C)(C)CC(=O)c1cccc(S(C)(=O)=O)c1    CC(C)(C)[CH-]C(=O)c1cccc(S(C)(=O)=O)c1    15.110
trifluoromethyl  CC(C)(C)CC(=O)c1cccc(C(F)(F)F)c1      CC(C)(C)[CH-]C(=O)c1cccc(C(F)(F)F)c1      15.209
methyl           Cc1cccc(C(=O)CC(C)(C)C)c1             Cc1cccc(C(=O)[CH-]C(C)(C)C)c1             15.528